Conformers of CSc1cccc(OC(=O)c2ccc(C#N)c3ccnnc23)c1, calculated (gas phase, atoms numbered as in the SMILES, hydrogens last, ±0.1 kcal/mol)

conformer: shape | energy above the lowest (kcal/mol)
1: C1-S2-C3-C4 178°; C6-C7-O8-C9 -110°; C7-O8-C9-O10 14°; O8-C9-C11-C12 -110° | 0.00
2: C1-S2-C3-C4 -179°; C6-C7-O8-C9 95°; C7-O8-C9-O10 9°; O8-C9-C11-C12 -120° | 0.83
3: C1-S2-C3-C4 -173°; C6-C7-O8-C9 120°; C7-O8-C9-O10 9°; O8-C9-C11-C12 -123° | 0.86
4: C1-S2-C3-C4 1°; C6-C7-O8-C9 -81°; C7-O8-C9-O10 -10°; O8-C9-C11-C12 110° | 0.86
5: C1-S2-C3-C4 -68°; C6-C7-O8-C9 98°; C7-O8-C9-O10 10°; O8-C9-C11-C12 -117° | 1.88